# Computed bond lengths and angles (gas phase, atoms numbered as in the SMILES, hydrogens last)

## C1CC[C@@]23CCSC[C@@H]2NCC[C@@H]3C1

bond: length (Å)
C1-C2: 1.525
C2-C3: 1.527
C3-C4: 1.537
C4-C5: 1.538
C5-C6: 1.524
C6-S7: 1.807
S7-C8: 1.806
C8-C9: 1.524
C9-N10: 1.455
N10-C11: 1.454
C11-C12: 1.519
C12-C13: 1.523
C13-C14: 1.525
C14-C1: 1.525
C9-C4: 1.544
C13-C4: 1.548

angle: value (degrees)
C2-C1-C14: 111.5
C1-C2-C3: 111.6
C2-C3-C4: 112.8
C3-C4-C5: 111.4
C3-C4-C9: 110.3
C3-C4-C13: 106.8
C5-C4-C9: 109.5
C5-C4-C13: 111.9
C9-C4-C13: 106.8
C4-C5-C6: 113.9
C5-C6-S7: 112.8
C6-S7-C8: 98.3
S7-C8-C9: 114.5
C8-C9-N10: 110.2

## C1CC[C@@]23CCSC[C@@H]2NCC[C@H]3C1

bond: length (Å)
C1-C2: 1.526
C2-C3: 1.528
C3-C4: 1.540
C4-C5: 1.542
C5-C6: 1.519
C6-S7: 1.802
S7-C8: 1.799
C8-C9: 1.530
C9-N10: 1.465
N10-C11: 1.461
C11-C12: 1.522
C12-C13: 1.534
C13-C14: 1.534
C14-C1: 1.528
C9-C4: 1.553
C13-C4: 1.548

angle: value (degrees)
C2-C1-C14: 111.7
C1-C2-C3: 111.4
C2-C3-C4: 113.3
C3-C4-C5: 107.0
C3-C4-C9: 108.7
C3-C4-C13: 108.9
C5-C4-C9: 109.9
C5-C4-C13: 112.1
C9-C4-C13: 110.1
C4-C5-C6: 116.3
C5-C6-S7: 111.4
C6-S7-C8: 95.9
S7-C8-C9: 114.0
C8-C9-N10: 106.9

## C1CC[C@@]23CCSC[C@H]2NCC[C@@H]3C1

bond: length (Å)
C1-C2: 1.532
C2-C3: 1.534
C3-C4: 1.537
C4-C5: 1.538
C5-C6: 1.528
C6-S7: 1.816
S7-C8: 1.815
C8-C9: 1.515
C9-N10: 1.457
N10-C11: 1.474
C11-C12: 1.548
C12-C13: 1.519
C13-C14: 1.521
C14-C1: 1.532
C9-C4: 1.552
C13-C4: 1.548

angle: value (degrees)
C2-C1-C14: 113.2
C1-C2-C3: 113.5
C2-C3-C4: 110.7
C3-C4-C5: 110.0
C3-C4-C9: 115.0
C3-C4-C13: 104.8
C5-C4-C9: 105.6
C5-C4-C13: 114.6
C9-C4-C13: 107.0
C4-C5-C6: 111.9
C5-C6-S7: 115.3
C6-S7-C8: 102.0
S7-C8-C9: 109.7
C8-C9-N10: 113.7

## C1CC[C@@]23CNCC[C@@H]2CCC[C@@H]3C1

bond: length (Å)
C1-C2: 1.525
C2-C3: 1.527
C3-C4: 1.539
C4-C5: 1.537
C5-N6: 1.461
N6-C7: 1.459
C7-C8: 1.522
C8-C9: 1.533
C9-C10: 1.533
C10-C11: 1.523
C11-C12: 1.523
C12-C13: 1.524
C13-C14: 1.527
C14-C1: 1.525
C9-C4: 1.548
C13-C4: 1.545

angle: value (degrees)
C2-C1-C14: 111.4
C1-C2-C3: 111.8
C2-C3-C4: 113.1
C3-C4-C5: 109.7
C3-C4-C9: 110.1
C3-C4-C13: 107.2
C5-C4-C9: 108.1
C5-C4-C13: 112.6
C9-C4-C13: 109.2
C4-C5-N6: 109.9
C5-N6-C7: 111.5
N6-C7-C8: 109.1
C7-C8-C9: 111.9
C8-C9-C10: 110.5

## C1CC[C@@]23CNCC[C@H]2CCC[C@@H]3C1

bond: length (Å)
C1-C2: 1.532
C2-C3: 1.534
C3-C4: 1.538
C4-C5: 1.537
C5-N6: 1.464
N6-C7: 1.461
C7-C8: 1.527
C8-C9: 1.520
C9-C10: 1.519
C10-C11: 1.546
C11-C12: 1.546
C12-C13: 1.521
C13-C14: 1.521
C14-C1: 1.532
C9-C4: 1.546
C13-C4: 1.546

angle: value (degrees)
C2-C1-C14: 113.4
C1-C2-C3: 114.1
C2-C3-C4: 110.5
C3-C4-C5: 108.9
C3-C4-C9: 115.8
C3-C4-C13: 105.0
C5-C4-C9: 103.7
C5-C4-C13: 115.7
C9-C4-C13: 108.1
C4-C5-N6: 108.2
C5-N6-C7: 114.0
N6-C7-C8: 110.8
C7-C8-C9: 107.3
C8-C9-C10: 119.4

## C1CC[C@@]23CNCC[C@H]2CCC[C@H]3C1

bond: length (Å)
C1-C2: 1.525
C2-C3: 1.528
C3-C4: 1.538
C4-C5: 1.537
C5-N6: 1.458
N6-C7: 1.457
C7-C8: 1.520
C8-C9: 1.525
C9-C10: 1.522
C10-C11: 1.524
C11-C12: 1.524
C12-C13: 1.533
C13-C14: 1.532
C14-C1: 1.527
C9-C4: 1.546
C13-C4: 1.544

angle: value (degrees)
C2-C1-C14: 111.2
C1-C2-C3: 111.9
C2-C3-C4: 112.6
C3-C4-C5: 109.8
C3-C4-C9: 112.8
C3-C4-C13: 109.7
C5-C4-C9: 105.6
C5-C4-C13: 110.2
C9-C4-C13: 108.7
C4-C5-N6: 110.4
C5-N6-C7: 111.7
N6-C7-C8: 109.4
C7-C8-C9: 110.3
C8-C9-C10: 113.2